Calculated weakest bonds of unstable molecules (gas phase, 298.15 K, from a machine-learned potential, ±2 kJ/mol)

molecule	weakest bond	bond dissociation enthalpy (kJ/mol)
CC(C)C1COC(OO)C1	O-O	189.9